## Bond dissociation enthalpies (computed, gas phase, 298.15 K, ±0.6 kcal/mol)

### FC(F)(Cl)c1nnon1

bond: radicals formed | bond dissociation enthalpy (kcal/mol)
C-C: F[C](F)Cl + [c]1nnon1 | 107.7
C-F: [F] + F[C](Cl)c1nnon1 | 107.2
C-Cl: F[C](F)c1nnon1 + [Cl] | 78.3

### FC(F)(F)C(=Nc1nnnc2c1CCC2)c1ccccn1

C-F: [F] + F[C](F)C(=Nc1nnnc2c1CCC2)c1ccccn1 | 114.1
C-H: FC(F)(F)C(=Nc1nnnc2c1CCC2)c1cc[c]cn1 + [H] | 114.0
C-H: FC(F)(F)C(=Nc1nnnc2c1CCC2)c1[c]cccn1 + [H] | 113.5
C-H: FC(F)(F)C(=Nc1nnnc2c1CCC2)c1c[c]ccn1 + [H] | 112.7
C-H: FC(F)(F)C(=Nc1nnnc2c1CCC2)c1ccc[c]n1 + [H] | 108.1
C-C: FC(F)(F)[C]=Nc1nnnc2c1CCC2 + [c]1ccccn1 | 102.9
C-H: FC(F)(F)C(=Nc1nnnc2c1C[CH]C2)c1ccccn1 + [H] | 97.1
C-C: F[C](F)F + [C](=Nc1nnnc2c1CCC2)c1ccccn1 | 92.5
C-N: [N]=C(c1ccccn1)C(F)(F)F + [c]1nnnc2c1CCC2 | 91.0
C-H: FC(F)(F)C(=Nc1nnnc2c1CC[CH]2)c1ccccn1 + [H] | 88.8
C-H: FC(F)(F)C(=Nc1nnnc2c1[CH]CC2)c1ccccn1 + [H] | 86.3

### FC(F)(F)C(Oc1ccnnc1)c1ncon1

C-F: [F] + F[C](F)C(Oc1ccnnc1)c1ncon1 | 126.2
C-H: FC(F)(F)C(Oc1ccnnc1)c1n[c]on1 + [H] | 120.2
C-H: FC(F)(F)C(Oc1[c]cnnc1)c1ncon1 + [H] | 111.8
C-H: FC(F)(F)C(Oc1c[c]nnc1)c1ncon1 + [H] | 108.8
C-H: FC(F)(F)C(Oc1[c]nncc1)c1ncon1 + [H] | 107.5
C-C: FC(F)(F)[CH]Oc1ccnnc1 + [c]1ncon1 | 105.9
C-O: [O]C(c1ncon1)C(F)(F)F + [c]1ccnnc1 | 102.6
C-H: FC(F)(F)[C](Oc1ccnnc1)c1ncon1 + [H] | 93.5
C-C: F[C](F)F + [CH](Oc1ccnnc1)c1ncon1 | 83.7
C-O: FC(F)(F)[CH]c1ncon1 + [O]c1ccnnc1 | 61.9

### FC(F)(F)C1CCC2CCCCC2C1

C-F: [F] + F[C](F)C1CCC2CCCCC2C1 | 128.4
C-H: FC(F)(F)C1CCC2[CH]CCCC2C1 + [H] | 101.8
C-H: FC(F)(F)C1[CH]C2CCCCC2CC1 + [H] | 101.4
C-H: FC(F)(F)C1CCC2CC[CH]CC2C1 + [H] | 101.3
C-C: F[C](F)F + [CH]1CCC2CCCCC2C1 | 101.3
C-H: FC(F)(F)C1C[CH]C2CCCCC2C1 + [H] | 101.2
C-H: FC(F)(F)C1[CH]CC2CCCCC2C1 + [H] | 99.9
C-H: FC(F)(F)[C]1CCC2CCCCC2C1 + [H] | 99.5
C-H: FC(F)(F)C1CCC2CCC[CH]C2C1 + [H] | 99.3
C-H: FC(F)(F)C1CCC2C[CH]CCC2C1 + [H] | 99.0
C-H: FC(F)(F)C1CC[C]2CCCCC2C1 + [H] | 98.0
C-H: FC(F)(F)C1CCC2CCCC[C]2C1 + [H] | 97.9